Calculated geometry (isolated molecules, Å, at the energy minimum)

23
C9H12N2
C -1.2359 0.2235 -1.1481
C -0.3861 1.3743 1.0337
H -1.9743 0.9010 -1.5776
C 0.6186 0.5529 1.5307
C -0.5987 -0.6364 -2.2412
C 0.5262 -1.5557 -1.7022
H 0.2262 1.8140 -1.0408
H -1.3714 -1.2329 -2.7257
H 0.3038 -2.5974 -1.9327
H -1.7688 -0.4083 -0.4354
H 1.9926 0.3548 -0.1925
H 1.5746 -2.0293 0.1330
C 0.9991 0.0521 0.1418
C 0.5677 0.7129 2.8945
C -0.1566 1.0037 -0.4184
H -0.7767 1.9624 3.9690
H 1.1100 0.3175 3.7353
H -0.1950 0.0252 -3.0099
N -0.4521 1.6079 3.0893
C 0.7416 -1.4060 -0.1950
H 1.4648 -1.3235 -2.2092
H -0.1409 -1.7502 0.3470
N -1.0684 2.0374 1.9542

Structure: c1[nH]nc2c1[C@H]1CCCC[C@@H]21

41
C13H17N5O4S2
H 4.6082 -2.0989 -1.7793
C -2.4630 0.2372 1.4799
N 2.3561 -2.7159 1.5270
H -0.0322 1.1294 1.5532
C -3.4671 1.0101 -2.6604
C -3.0311 0.0689 -1.5371
C -1.7363 0.5661 -0.8986
H -1.7995 1.6463 -0.7341
O 4.7644 -2.7218 1.8946
C -4.2404 0.1984 -0.6149
H -5.0831 -0.3677 -1.0294
C 3.5711 0.0008 0.7611
N 4.6324 0.6787 1.2092
H 3.0901 2.9794 2.8831
O 3.9149 -3.7863 -0.1778
C 4.3647 -1.1802 -1.2670
C -4.2194 2.1154 -1.9007
C 3.2023 2.1170 2.2423
H 1.6164 -2.9902 0.8934
C 3.8861 -1.2099 -0.0274
H -2.5500 1.3185 1.6047
H 2.3810 -3.2585 2.3800
O -4.5330 1.5879 -0.6039
H -1.3563 -1.1757 0.3033
O 1.0850 -1.0537 -0.4006
H -4.1360 0.4952 -3.3485
H -0.9123 0.3858 -1.5902
H 4.5066 -0.2381 -1.7767
C 2.2710 0.4606 1.0309
N 4.4487 1.7631 1.9531
C -1.4113 -0.0940 0.4364
H -2.6257 1.3999 -3.2307
H -3.6127 3.0083 -1.7536
H -2.9149 -0.9611 -1.8737
S -4.0689 -0.4528 1.0437
H -2.2063 -0.2052 2.4420
N 2.0930 1.5268 1.7972
C 1.0287 -0.1678 0.4395
S 3.8335 -2.7642 0.8137
H -5.1415 2.4017 -2.4066
N -0.1133 0.3463 0.9226

Structure: C=C(c1nncnc1C(=O)N[C@H]1CS[C@H]2OCC[C@H]2C1)S(N)(=O)=O

18
C6H11Cl
H 0.1421 -1.7823 -0.7509
C 0.4026 0.4220 0.9093
Cl -2.2878 -1.4002 1.0280
H 0.9496 1.1805 -1.0776
C 0.9401 0.2706 -0.4892
H 0.4013 -0.5541 1.3995
H 1.0694 1.0637 1.4892
H -1.3067 1.1688 1.9936
H 2.8255 -0.4009 -1.4635
H -0.9911 2.0026 0.4800
C 0.6939 -1.0018 -1.2546
C -1.0011 1.0177 0.9574
C -2.0575 0.1975 0.2474
H -3.0261 0.6865 0.2782
H 2.4360 -1.2494 0.0997
C 2.0718 -0.6815 -0.7441
H -1.7859 -0.0053 -0.7839
H 0.5239 -0.9344 -2.3185

Structure: ClCCCC1CC1

34
C11H20O3
C 1.4168 -1.6133 -1.7875
H 0.4584 1.4008 -0.2255
H -1.8914 2.1813 2.5391
H -2.5789 -3.1484 2.7719
O -0.8741 -0.9108 -1.8191
H 3.2294 1.4161 -3.7372
C -0.7510 0.7108 1.4528
C 2.3458 1.6365 -3.1306
H 2.1816 -1.7012 -1.0205
C -1.2530 -1.7597 1.9051
C 0.4257 0.7180 2.4258
H 1.2569 -2.5910 -2.2432
H -2.8763 1.1585 1.4921
C -2.0209 1.1636 2.1698
C 1.8396 -0.6251 -2.8507
C -0.9949 -0.6985 0.8844
C -0.4611 1.6666 0.2954
H -0.4303 -2.0109 2.5637
H 2.7399 -0.9772 -3.3663
H 1.4899 1.7850 -3.7952
H 2.5206 2.5448 -2.5617
H -2.2548 0.5200 3.0170
H 0.2230 0.1075 3.3060
H 1.3308 0.3470 1.9460
H -1.2761 1.6599 -0.4293
H -3.2470 -2.1592 1.3607
C -2.4200 -2.3899 2.0194
H -1.8231 -0.6540 0.1780
H -0.3521 2.6818 0.6795
O 0.1909 -1.1179 0.1618
H 0.6147 1.7365 2.7662
C 0.1099 -1.1740 -1.1754
O 2.0930 0.6041 -2.2057
H 1.0382 -0.5077 -3.5869

Structure: C=C[C@H](OC(=O)CCOC)C(C)(C)C

21
C6H11BO3
C -1.5654 -1.2819 -0.2311
H -2.2247 0.6578 0.2139
H -0.6922 -1.8754 -0.4812
C 2.2077 0.4944 -0.6342
H 2.1120 1.3061 -1.3648
H -0.1418 1.5250 -0.9030
H 3.5253 2.6505 1.7634
O -3.2044 -3.2613 -0.3151
C -1.3771 0.0284 -0.0378
H -2.4129 -3.7447 -0.5485
O -4.0410 -1.1496 0.2294
O 0.9621 -0.1570 -0.4571
H 2.9655 3.0340 0.0451
B -2.9720 -1.9274 -0.1051
C 2.7698 1.0274 0.6474
C -0.0724 0.7417 -0.1347
H -4.8486 -1.6646 0.2715
H 0.1356 1.2517 0.8136
H 2.8700 -0.2644 -1.0496
C 3.1023 2.3032 0.8320
H 2.9023 0.3063 1.4460

Structure: C=CCOC/C=C/B(O)O